## Reaction energies, calculated (gas phase, 298.15 K, ±0.04 eV)

| reaction | type | ΔH (eV) | ΔG (eV) | log10 K |
| --- | --- | --- | --- | --- |
| C#CCc1cccc(C=C[SiH3])c1 + bromine, BrBr = C#CCc1cccc(C(Br)C([SiH3])Br)c1 | addition of bromine to the C=C bond | -1.033 | -0.500 | 8.5 |
| C#CCc1cccc(C=C[SiH3])c1 + hydrogen bromide, Br = C#CCc1cccc(C(Br)C[SiH3])c1 | addition of hydrogen bromide to the C=C bond | -0.633 | -0.138 | 2.3 |
| Fc1ccc(Cc2cccc(C(F)F)c2)cc1 + chlorine, ClCl = Fc1ccc(Cc2cccc(C(F)F)c2)c(Cl)c1 + hydrogen chloride, Cl | chlorination of the aromatic ring | -1.275 | -1.232 | 20.8 |
| Fc1ccc(Cc2cccc(C(F)F)c2)cc1 + nitric acid, O[N+](=O)[O-] = O=[N+]([O-])c1ccc(Cc2ccc(F)cc2)cc1C(F)F + water, O | nitration of the aromatic ring with nitric acid | -1.148 | -1.060 | 17.9 |
| O=C1CC(Cc2ccccc2)C(=O)N1 + chlorine, ClCl = O=C1CC(C(Cl)c2ccccc2)C(=O)N1 + hydrogen chloride, Cl | chlorination of a saturated carbon | -1.238 | -1.202 | 20.3 |
| O=C1CC(Cc2ccccc2)C(=O)N1 + chlorine, ClCl = O=C1NC(=O)C(Cc2ccccc2)C1Cl + hydrogen chloride, Cl | chlorination of a saturated carbon | -1.109 | -1.083 | 18.3 |
| CC(=O)NC(=O)C=O + chlorine, ClCl = O=CC(=O)NC(=O)CCl + hydrogen chloride, Cl | chlorination of a saturated carbon | -0.966 | -0.932 | 15.8 |
| CC(=O)NC(=O)C=O + water, O = acetic acid, CC(=O)O + NC(=O)C=O | hydrolysis of the C(=O)-N bond | -0.174 | -0.257 | 4.3 |
| Cc1ccc2ccc([N+](=O)[O-])cc2n1 + chlorine, ClCl = O=[N+]([O-])c1ccc2ccc(CCl)nc2c1 + hydrogen chloride, Cl | chlorination of a saturated carbon | -1.123 | -1.077 | 18.2 |
| Cc1ccc2ccc([N+](=O)[O-])cc2n1 + chlorine, ClCl = Cc1ccc2c(Cl)cc([N+](=O)[O-])cc2n1 + hydrogen chloride, Cl | chlorination of the aromatic ring | -1.219 | -1.197 | 20.2 |